Enthalpies of isomers (calculated, isolated molecules, 298.15 K, ±1 kJ/mol)

**C11H20O2Si**

| isomer | enthalpy above the lowest of these (kJ/mol) |
| --- | --- |
| C[Si](C)(C)[C@@H]1CCC=C[C@@H]1CC(=O)O | 5 |
| C[Si](C)(C)[C@@H]1CCC=C[C@H]1CC(=O)O | 0 |

**C14H22**

| isomer | enthalpy above the lowest of these (kJ/mol) |
| --- | --- |
| CC(C)(C)/C=C/C=C\C=C/C1CCC1 | 11 |
| CC(C)(C)/C=C/C=C\C=C\C1CCC1 | 5 |
| CC(C)(C)/C=C/C=C/C=C\C1CCC1 | 5 |
| CC(C)(C)/C=C/C=C/C=C/C1CCC1 | 0 |